## Electron affinities of radicals (computed, gas phase, 298.15 K, ±0.5 kcal/mol)

radical             anion                electron affinity (kcal/mol)
[NH]C1CCC(F)C(N)C1  [NH-]C1CCC(F)C(N)C1  30.4
[NH]C1CC(N)CCC1F    [NH-]C1CC(N)CCC1F    26.3